## Bond dissociation enthalpy by substituent, calculated (gas phase, 298.15 K, ±2 kJ/mol)

substituent: molecule; product; bond dissociation enthalpy (kJ/mol)
- vinyl: C=Cc1ccccc1CN; C=Cc1ccc[c]c1CN + [H]; 470
- chloro: NCc1ccccc1Cl; NCc1[c]cccc1Cl + [H]; 471
- trifluoromethyl: NCc1ccccc1C(F)(F)F; NCc1[c]cccc1C(F)(F)F + [H]; 472
- phenyl: NCc1ccccc1-c1ccccc1; NCc1[c]cccc1-c1ccccc1 + [H]; 469
- dimethylamino: CN(C)c1ccccc1CN; CN(C)c1ccc[c]c1CN + [H]; 469
- methylsulfonyl: CS(=O)(=O)c1ccccc1CN; CS(=O)(=O)c1ccc[c]c1CN + [H]; 472
- bromo: NCc1ccccc1Br; NCc1[c]cccc1Br + [H]; 470
- formyl: NCc1ccccc1C=O; NCc1[c]cccc1C=O + [H]; 472

- dimethylamino: CN(C)CNC(=O)NCC(=O)O; CN(C)CNC(=O)N[CH]C(=O)O + [H]; 350
- vinyl: C=CCNC(=O)NCC(=O)O; C=CCNC(=O)N[CH]C(=O)O + [H]; 346
- cyano: N#CCNC(=O)NCC(=O)O; N#CCNC(=O)N[CH]C(=O)O + [H]; 352
- acetamido: CC(=O)NCNC(=O)NCC(=O)O; CC(=O)NCNC(=O)N[CH]C(=O)O + [H]; 346
- H: CNC(=O)NCC(=O)O; CNC(=O)N[CH]C(=O)O + [H]; 345
- fluoro: O=C(O)CNC(=O)NCF; O=C(O)[CH]NC(=O)NCF + [H]; 350
- trifluoromethyl: O=C(O)CNC(=O)NCC(F)(F)F; O=C(O)[CH]NC(=O)NCC(F)(F)F + [H]; 350
- amino: NCNC(=O)NCC(=O)O; NCNC(=O)N[CH]C(=O)O + [H]; 345

- methylthio: CSC(C)CCO; CS[CH]CCO + [CH3]; 344
- cyclopropyl: CC(CCO)C1CC1; [CH3] + OCC[CH]C1CC1; 364
- bromo: CC(Br)CCO; [CH3] + OCC[CH]Br; 378
- trifluoromethyl: CC(CCO)C(F)(F)F; [CH3] + OCC[CH]C(F)(F)F; 381
- fluoro: CC(F)CCO; [CH3] + OCC[CH]F; 389
- methoxy: COC(C)CCO; CO[CH]CCO + [CH3]; 363
- methylsulfonyl: CC(CCO)S(C)(=O)=O; [CH3] + CS(=O)(=O)[CH]CCO; 374
- aminomethyl: CC(CN)CCO; [CH3] + NC[CH]CCO; 366